Acidities (computed, gas phase, 298.15 K, from a machine-learned potential, ±2 kJ/mol)

C=CN1CCC(NC(C)=O)CC1=O

ion formed	atom	deprotonation enthalpy (kJ/mol)
C=CN1CCC([N-]C(C)=O)CC1=O	N	1458.0
C=CN1CCC(NC(C)=O)[CH-]C1=O	C	1488.6
C=CN1CCC(NC([CH2-])=O)CC1=O	C	1540.8

CS(=O)(=O)OC[N+](=O)[O-]

ion formed	atom	deprotonation enthalpy (kJ/mol)
CS(=O)(=O)O[CH-][N+](=O)[O-]	C	1424.6
[CH2-]S(=O)(=O)OC[N+](=O)[O-]	C	1464.5

O=C(O)COC(=O)c1cccc(CO)c1

ion formed	atom	deprotonation enthalpy (kJ/mol)
O=C([O-])COC(=O)c1cccc(CO)c1	O	1399.2
O=C(O)[CH-]OC(=O)c1cccc(CO)c1	C	1495.2
O=C(O)COC(=O)c1cccc(C[O-])c1	O	1506.8

O=S(=O)(CC(F)(F)F)NCCl

ion formed	atom	deprotonation enthalpy (kJ/mol)
O=S(=O)([CH-]C(F)(F)F)NCCl	C	1433.2

COc1cccc(SC)c1C(=O)O

ion formed	atom	deprotonation enthalpy (kJ/mol)
COc1cccc(SC)c1C(=O)[O-]	O	1406.8

COC(=O)CN=[N+]=[N-]

ion formed	atom	deprotonation enthalpy (kJ/mol)
COC(=O)[CH-]N=[N+]=[N-]	C	1499.2